A relaxed molecule, calculated positions (Å). Atoms in the order of the SMILES, hydrogens last

atom x y z
C1 1.840 -1.893 -2.497
C2 1.843 -0.973 -1.520
C3 0.620 -0.627 -0.833
C4 0.461 0.274 0.172
C5 -0.823 0.502 0.752
C6 -1.885 0.738 1.282
C7 -3.176 1.009 1.904
C8 1.560 1.090 0.756
O9 2.722 1.061 0.416
H10 2.747 -2.164 -3.018
H11 0.927 -2.393 -2.792
H12 2.754 -0.476 -1.228
H13 -0.271 -1.152 -1.161
H14 -3.597 0.099 2.329
H15 -3.070 1.740 2.703
H16 -3.880 1.401 1.173
H17 1.229 1.761 1.565

Bonds of each atom but hydrogen, with their lengths:
C1: C2 1.342, H10 1.081, H11 1.082
C2: C1 1.342, C3 1.445, H12 1.078
C3: C2 1.445, C4 1.359, H13 1.085
C4: C3 1.359, C5 1.427, C8 1.488
C5: C4 1.427, C6 1.210
C6: C5 1.210, C7 1.458
C7: C6 1.458, H14 1.089, H15 1.088, H16 1.088
C8: C4 1.488, O9 1.211, H17 1.102
O9: C8 1.211

Double bonds: C1=C2, C3=C4, C8=O9
Triple bond: C5#C6

SMILES: C=C/C=C(/C#CC)C=O